## Reaction enthalpies from bond strengths, calculated (isolated molecules, 298.15 K, bond dissociation enthalpies in kcal/mol, machine-learned potential, ±0.5 kcal/mol)

CC(=O)CCCOC=O + N (ammonia) → CC(=O)CCCN + O=CO (formic acid); broken C-O in CC(=O)CCCOC=O 93.7, N-H in N (ammonia) 107.2; formed C-N in CC(=O)CCCN 87.0, O-H in O=CO (formic acid) 112.0; ΔH 200.9 - 199.0 = 1.9 kcal/mol

CC1CC(CO)CO1 + Cl (hydrogen chloride) → OCC1COC(Cl)C1 + C (methane); broken C-C in CC1CC(CO)CO1 87.2, Cl-H in Cl (hydrogen chloride) 103.0; formed C-Cl in OCC1COC(Cl)C1 83.5, C-H in C (methane) 104.7; ΔH 190.2 - 188.2 = 2.0 kcal/mol

N=C(N)CCC(=O)O + F (hydrogen fluoride) → O=C(O)CF + CC(=N)N; broken C-C in N=C(N)CCC(=O)O 81.2, F-H in F (hydrogen fluoride) 136.3; formed C-F in O=C(O)CF 104.0, C-H in CC(=N)N 95.6; ΔH 217.5 - 199.6 = 17.9 kcal/mol

CSc1ccnc(OC(C)=O)c1 + ClCl (chlorine) → CC(=O)OCl + CSc1ccnc(Cl)c1; broken O-C in CSc1ccnc(OC(C)=O)c1 98.3, Cl-Cl in ClCl (chlorine) 57.8; formed O-Cl in CC(=O)OCl 47.0, C-Cl in CSc1ccnc(Cl)c1 92.8; ΔH 156.1 - 139.8 = 16.3 kcal/mol

CCCC=Cc1cccc(CC)c1 + CCl (chloromethane) → CCCC=Cc1cccc(CCC)c1 + Cl (hydrogen chloride); broken C-H in CCCC=Cc1cccc(CC)c1 101.8, C-Cl in CCl (chloromethane) 83.6; formed C-C in CCCC=Cc1cccc(CCC)c1 90.0, H-Cl in Cl (hydrogen chloride) 103.0; ΔH 185.4 - 193.0 = -7.6 kcal/mol